Computed conformers (gas phase, atoms numbered as in the SMILES, hydrogens last, ±0.4 kJ/mol):

**C1CC[C@]23SCN[C@H]2CC[C@H]3C1**

conformer	shape	ΔE (kJ/mol)
1	S5 on C4 axial; C8 on C4 equatorial; C10 on C11 equatorial	0.00
2	S5 on C4 axial; C8 on C4 equatorial; C10 on C11 equatorial	14.45
3	differs in other angles	24.27

**C1CC[C@]23SCN[C@@H]2CC[C@H]3C1**

conformer	shape	ΔE (kJ/mol)
1	differs in other angles	0.00
2	S5 on C4 axial; C8 on C4 equatorial; C10 on C11 equatorial	7.05
3	differs in other angles	13.46

**C1CC[C@]23SCN[C@@H]2CC[C@@H]3C1**

conformer	shape	ΔE (kJ/mol)
1	S5 on C4 axial; C8 on C4 equatorial; C10 on C11 axial	0.00
2	differs in other angles	3.46
3	differs in other angles	15.44
4	differs in other angles	27.45
5	differs in other angles	28.85

**C1CC[C@]23SCN[C@@H]2OCC[C@H]3NC1**

conformer	shape	ΔE (kJ/mol)
1	differs in other angles	0.00
2	differs in other angles	7.80
3	differs in other angles	10.49

**C1CC[C@]23SCN[C@@H]2OCC[C@@H]3NC1**

conformer	shape	ΔE (kJ/mol)
1	C3 on C4 axial; S5 on C4 equatorial; N7 on C8 equatorial; N13 on C12 equatorial	0.00
2	C3 on C4 axial; S5 on C4 equatorial; N7 on C8 equatorial; N13 on C12 equatorial	4.74
3	C3 on C4 axial; S5 on C4 equatorial; N7 on C8 equatorial; N13 on C12 equatorial	13.28
4	differs in other angles	24.28
5	differs in other angles	35.53

**C1CC[C@]23SCO[C@H]2CC[C@@H]3C1**

conformer	shape	ΔE (kJ/mol)
1	S5 on C4 axial; C8 on C4 equatorial; C10 on C11 axial	0.00
2	S5 on C4 equatorial; C8 on C4 axial; C10 on C11 equatorial	1.96
3	differs in other angles	15.16
4	differs in other angles	20.78